## Conformers (computed, gas phase, atoms numbered as in the SMILES, hydrogens last, ±0.1 kcal/mol)

### CC(=O)Nc1cscc1CO

conformer	shape	ΔE (kcal/mol)
1	C1-C2-N4-C5 -179°; C2-N4-C5-C6 7°; C8-C9-C10-O11 129°; C9-C10-O11-H20 -58°; hydrogen bond N4-H···O11 2.15 Å	0.00
2	C1-C2-N4-C5 173°; C2-N4-C5-C6 -4°; C8-C9-C10-O11 -129°; C9-C10-O11-H20 59°; hydrogen bond N4-H···O11 2.15 Å	0.08
3	C1-C2-N4-C5 175°; C2-N4-C5-C6 -5°; C8-C9-C10-O11 -130°; C9-C10-O11-H20 59°; hydrogen bond N4-H···O11 2.15 Å	0.15
4	C1-C2-N4-C5 -174°; C2-N4-C5-C6 5°; C8-C9-C10-O11 132°; C9-C10-O11-H20 -179°; hydrogen bond N4-H···O11 2.08 Å	1.50
5	C1-C2-N4-C5 -175°; C2-N4-C5-C6 123°; C8-C9-C10-O11 -84°; C9-C10-O11-H20 -62°; hydrogen bond O11-H···O3 1.92 Å	1.78

### CC(=O)Nc1cscc1F

conformer	shape	ΔE (kcal/mol)
1	C1-C2-N4-C5 178°; C2-N4-C5-C6 1°	0.00
2	C1-C2-N4-C5 1°; C2-N4-C5-C6 0°	4.17

### CC(=O)Nc1cscc1N

conformer	shape	ΔE (kcal/mol)
1	C1-C2-N4-C5 -177°; C2-N4-C5-C6 134°; C8-C9-N10-H17 -10°; hydrogen bond N10-H···O3 1.99 Å	0.00
2	C1-C2-N4-C5 179°; C2-N4-C5-C6 -5°; C8-C9-N10-H17 -18°	0.02
3	C1-C2-N4-C5 -5°; C2-N4-C5-C6 -67°; C8-C9-N10-H17 25°	2.58
4	C1-C2-N4-C5 -3°; C2-N4-C5-C6 -75°; C8-C9-N10-H17 157°	2.59

### CC(=O)Nc1cscc1S(C)(=O)=O

conformer	shape	ΔE (kcal/mol)
1	C1-C2-N4-C5 -178°; C2-N4-C5-C6 5°; C8-C9-S10-C11 -95°; hydrogen bond N4-H···O13 2.01 Å	0.00
2	C1-C2-N4-C5 -164°; C2-N4-C5-C6 -120°; C8-C9-S10-C11 89°	4.28
3	C1-C2-N4-C5 2°; C2-N4-C5-C6 32°; C8-C9-S10-C11 -106°; hydrogen bond N4-H···O13 2.14 Å	5.50

### CC(=O)Oc1cscc1-c1ccccc1

conformer	shape	ΔE (kcal/mol)
1	C1-C2-O4-C5 -172°; C2-O4-C5-C6 -110°; C8-C9-C10-C11 43°	0.00
2	C1-C2-O4-C5 -179°; C2-O4-C5-C6 -5°; C8-C9-C10-C11 -136°	0.41
3	C1-C2-O4-C5 6°; C2-O4-C5-C6 -107°; C8-C9-C10-C11 -144°	2.94
4	C1-C2-O4-C5 1°; C2-O4-C5-C6 -81°; C8-C9-C10-C11 -40°	5.30

### CC(=O)Oc1cscc1C(=O)O

conformer	shape	ΔE (kcal/mol)
1	C1-C2-O4-C5 -168°; C2-O4-C5-C6 -115°; C8-C9-C10-O11 -177°; C9-C10-O12-H18 -180°	0.00
2	C1-C2-O4-C5 -174°; C2-O4-C5-C6 -111°; C8-C9-C10-O11 4°; C9-C10-O12-H18 -179°	1.29
3	C1-C2-O4-C5 179°; C2-O4-C5-C6 -8°; C8-C9-C10-O11 177°; C9-C10-O12-H18 180°	1.88
4	C1-C2-O4-C5 179°; C2-O4-C5-C6 -12°; C8-C9-C10-O11 -3°; C9-C10-O12-H18 -179°	2.38
5	C1-C2-O4-C5 173°; C2-O4-C5-C6 -108°; C8-C9-C10-O11 -41°; C9-C10-O12-H18 -8°; hydrogen bond O12-H···O3 1.84 Å	4.67